Calculated bonds broken and formed (gas phase, 298.15 K, bond dissociation enthalpies in kJ/mol, from a machine-learned potential, ±2 kJ/mol)

N=CCc1ccc(Cl)cc1 + hydrogen peroxide (OO) → N=CCO + Oc1ccc(Cl)cc1
Broken: C-C in N=CCc1ccc(Cl)cc1 389.0, O-O in hydrogen peroxide (OO) 209.5
Formed: C-O in N=CCO 359.5, C-O in Oc1ccc(Cl)cc1 466.6
ΔH = 598.5 - 826.1 = -227.6 kJ/mol